Electron affinities of radicals, calculated (isolated molecules, 298.15 K, ±2 kJ/mol):

radical	anion	electron affinity (kJ/mol)
C[Si](C)(C)CC(O)c1ccc([NH])cc1	C[Si](C)(C)CC(O)c1ccc([NH-])cc1	186.1
Cc1ccc(C(C)[O])cc1	Cc1ccc(C(C)[O-])cc1	211.9